Conformers of O[C@H]1N[C@H]2CCN[C@@]2(Cc2ccc(F)c3[nH]cnc23)O1 (calculated, gas phase, atoms numbered as in the SMILES, hydrogens last, ±0.004 eV)

conformer: shape | relative energy (eV)
1: H21-O1-C2-N3 -79°; N7-C8-C9-C10 -67°; C8-C9-C10-C11 -99°; hydrogen bond O1-H···N7 2.09 Å; hydrogen bond N7-H···N18 2.17 Å | 0.000
2: H21-O1-C2-N3 -85°; N7-C8-C9-C10 -56°; C8-C9-C10-C11 -98°; hydrogen bond O1-H···N7 2.15 Å; hydrogen bond N7-H···N18 2.27 Å | 0.036
3: H21-O1-C2-N3 -78°; N7-C8-C9-C10 65°; C8-C9-C10-C11 92°; hydrogen bond O1-H···N7 2.08 Å | 0.045
4: H21-O1-C2-N3 -157°; N7-C8-C9-C10 -59°; C8-C9-C10-C11 -99°; hydrogen bond N7-H···N18 2.20 Å | 0.111